**Computed conformers (isolated molecules, atoms numbered as in the SMILES, hydrogens last, machine-learned potential, ±0.4 kJ/mol)**

CC(=O)/C=N/OC(=O)Cc1ccc(Cl)cc1

| conformer | shape | ΔE (kJ/mol) |
| --- | --- | --- |
| 1 | C1-C2-C4-N5 -1°; C4-N5-O6-C7 177°; N5-O6-C7-O8 -4°; O6-C7-C9-C10 -87°; C7-C9-C10-C11 -69° | 0.0 |
| 2 | C1-C2-C4-N5 1°; C4-N5-O6-C7 -175°; N5-O6-C7-O8 -1°; O6-C7-C9-C10 -79°; C7-C9-C10-C11 -72° | 0.2 |
| 3 | C1-C2-C4-N5 -4°; C4-N5-O6-C7 171°; N5-O6-C7-O8 -6°; O6-C7-C9-C10 -93°; C7-C9-C10-C11 -67° | 0.4 |
| 4 | C1-C2-C4-N5 4°; C4-N5-O6-C7 177°; N5-O6-C7-O8 -179°; O6-C7-C9-C10 -76°; C7-C9-C10-C11 128° | 1.3 |
| 5 | C1-C2-C4-N5 0°; C4-N5-O6-C7 179°; N5-O6-C7-O8 0°; O6-C7-C9-C10 -179°; C7-C9-C10-C11 -89° | 2.4 |

CC(=O)/C=N\OC(=O)Cc1ccc(Cl)cc1

| conformer | shape | ΔE (kJ/mol) |
| --- | --- | --- |
| 1 | C1-C2-C4-N5 28°; C4-N5-O6-C7 -166°; N5-O6-C7-O8 7°; O6-C7-C9-C10 -54°; C7-C9-C10-C11 -57° | 0.0 |
| 2 | C1-C2-C4-N5 -18°; C4-N5-O6-C7 175°; N5-O6-C7-O8 177°; O6-C7-C9-C10 -77°; C7-C9-C10-C11 -61° | 0.4 |
| 3 | C1-C2-C4-N5 71°; C4-N5-O6-C7 -163°; N5-O6-C7-O8 5°; O6-C7-C9-C10 -49°; C7-C9-C10-C11 -76° | 0.7 |
| 4 | C1-C2-C4-N5 70°; C4-N5-O6-C7 -167°; N5-O6-C7-O8 4°; O6-C7-C9-C10 -51°; C7-C9-C10-C11 -68° | 0.9 |

CC(=O)/C=N/OC(=O)Cc1ccco1

| conformer | shape | ΔE (kJ/mol) |
| --- | --- | --- |
| 1 | C1-C2-C4-N5 -2°; C4-N5-O6-C7 179°; N5-O6-C7-O8 -1°; O6-C7-C9-C10 -43°; C7-C9-C10-C11 120° | 0.0 |
| 2 | C1-C2-C4-N5 1°; C4-N5-O6-C7 176°; N5-O6-C7-O8 -1°; O6-C7-C9-C10 37°; C7-C9-C10-C11 -117° | 0.0 |
| 3 | C1-C2-C4-N5 0°; C4-N5-O6-C7 174°; N5-O6-C7-O8 179°; O6-C7-C9-C10 -67°; C7-C9-C10-C11 -37° | 0.4 |
| 4 | C1-C2-C4-N5 0°; C4-N5-O6-C7 180°; N5-O6-C7-O8 -3°; O6-C7-C9-C10 -63°; C7-C9-C10-C11 -86° | 0.9 |
| 5 | C1-C2-C4-N5 -3°; C4-N5-O6-C7 177°; N5-O6-C7-O8 -5°; O6-C7-C9-C10 -82°; C7-C9-C10-C11 -98° | 1.0 |

CC(=O)/C=N\OC(=O)Cc1ccco1

| conformer | shape | ΔE (kJ/mol) |
| --- | --- | --- |
| 1 | C1-C2-C4-N5 -10°; C4-N5-O6-C7 171°; N5-O6-C7-O8 -4°; O6-C7-C9-C10 41°; C7-C9-C10-C11 78° | 0.0 |
| 2 | C1-C2-C4-N5 -65°; C4-N5-O6-C7 175°; N5-O6-C7-O8 -3°; O6-C7-C9-C10 39°; C7-C9-C10-C11 -115° | 1.5 |
| 3 | C1-C2-C4-N5 -22°; C4-N5-O6-C7 -179°; N5-O6-C7-O8 -4°; O6-C7-C9-C10 -66°; C7-C9-C10-C11 -88° | 1.7 |

CC(=O)/C=N/OC(=O)Cc1cccs1

| conformer | shape | ΔE (kJ/mol) |
| --- | --- | --- |
| 1 | C1-C2-C4-N5 -2°; C4-N5-O6-C7 173°; N5-O6-C7-O8 177°; O6-C7-C9-C10 -72°; C7-C9-C10-C11 -39° | 0.0 |
| 2 | C1-C2-C4-N5 0°; C4-N5-O6-C7 -178°; N5-O6-C7-O8 -4°; O6-C7-C9-C10 -78°; C7-C9-C10-C11 -81° | 0.2 |
| 3 | C1-C2-C4-N5 -2°; C4-N5-O6-C7 175°; N5-O6-C7-O8 -5°; O6-C7-C9-C10 -82°; C7-C9-C10-C11 -88° | 0.2 |
| 4 | C1-C2-C4-N5 0°; C4-N5-O6-C7 180°; N5-O6-C7-O8 -4°; O6-C7-C9-C10 -76°; C7-C9-C10-C11 108° | 0.6 |

CC(=O)CC(=O)O/N=C/C#N

| conformer | shape | ΔE (kJ/mol) |
| --- | --- | --- |
| 1 | C1-C2-C4-C5 -168°; C2-C4-C5-O6 -111°; C4-C5-O7-N8 1°; C5-O7-N8-C9 -175° | 0.0 |
| 2 | C1-C2-C4-C5 -76°; C2-C4-C5-O6 78°; C4-C5-O7-N8 177°; C5-O7-N8-C9 -177° | 5.4 |
| 3 | C1-C2-C4-C5 75°; C2-C4-C5-O6 -73°; C4-C5-O7-N8 -177°; C5-O7-N8-C9 178° | 5.5 |
| 4 | C1-C2-C4-C5 -72°; C2-C4-C5-O6 1°; C4-C5-O7-N8 -1°; C5-O7-N8-C9 179° | 6.2 |
| 5 | C1-C2-C4-C5 -71°; C2-C4-C5-O6 9°; C4-C5-O7-N8 -178°; C5-O7-N8-C9 -178° | 6.5 |

17
CC(=O)CC(=O)O/N=C/C#N conformer 1, 0.0 kJ/mol
C 0.8025 2.2542 -0.5632
C 0.0872 1.0146 -1.0162
O 0.5234 0.2704 -1.8615
C -1.2542 0.7431 -0.3495
C -1.7527 -0.6419 -0.6475
O -2.6945 -0.9160 -1.3207
O -1.0558 -1.7003 -0.0838
N 0.0145 -1.2976 0.6992
C 0.6611 -2.3264 1.0969
C 1.7974 -2.1026 1.9373
N 2.7203 -1.9677 2.6220
H 0.1246 3.1070 -0.5496
H 1.6470 2.4524 -1.2148
H 1.1565 2.1012 0.4574
H -1.9913 1.4364 -0.7530
H -1.1701 0.9109 0.7226
H 0.3842 -3.3376 0.8243

17
CC(=O)CC(=O)O/N=C/C#N conformer 2, 5.4 kJ/mol
C -0.8894 -2.8502 -0.1865
C -1.4996 -1.4861 -0.0436
O -2.2935 -1.1975 0.8181
C -1.0622 -0.4351 -1.0699
C 0.3249 0.0378 -0.7271
O 1.3441 -0.5368 -0.9435
O 0.2283 1.2447 -0.0630
N 1.4749 1.7167 0.3550
C 1.2911 2.8020 1.0052
C 2.4457 3.4656 1.5305
N 3.3364 4.0510 1.9808
H -1.1420 -3.4600 0.6744
H 0.1907 -2.7704 -0.3045
H -1.2777 -3.3163 -1.0933
H -1.7714 0.3854 -1.0471
H -1.0119 -0.8850 -2.0596
H 0.3117 3.2344 1.1739

17
CC(=O)CC(=O)O/N=C/C#N conformer 3, 5.5 kJ/mol
C -0.7877 -2.6770 -1.1763
C 0.3369 -1.6882 -1.2785
O 1.5014 -1.9907 -1.1840
C -0.0589 -0.2271 -1.5199
C -0.5912 0.3587 -0.2392
O -1.6458 0.1276 0.2615
O 0.3695 1.1912 0.3008
N -0.0283 1.7241 1.5295
C 0.9264 2.4457 1.9788
C 0.7314 3.0964 3.2391
N 0.6419 3.6498 4.2513
H -0.4058 -3.6379 -0.8479
H -1.2521 -2.7835 -2.1578
H -1.5541 -2.3078 -0.4959
H -0.8635 -0.1802 -2.2518
H 0.8147 0.3156 -1.8645
H 1.8652 2.5834 1.4549

17
CC(=O)CC(=O)O/N=C/C#N conformer 4, 6.2 kJ/mol
C 1.8922 -0.5549 -2.3108
C 0.8485 -1.3406 -1.5700
O 0.6521 -2.5173 -1.7600
C -0.0094 -0.5849 -0.5632
C 0.7928 -0.2216 0.6554
O 1.9474 -0.4537 0.8361
O 0.1317 0.4401 1.6789
N -1.2054 0.7026 1.4057
C -1.7247 1.2999 2.4103
C -3.1064 1.6621 2.3262
N -4.2192 1.9789 2.3146
H 1.4227 0.2722 -2.8448
H 2.4071 -1.2026 -3.0125
H 2.6022 -0.1330 -1.6011
H -0.8502 -1.2100 -0.2706
H -0.4170 0.3268 -1.0015
H -1.1645 1.5361 3.3074